**Conformers of COC(=O)[C@H]1SCN[C@H](C(C)(C)C)[C@H]1NCNC1CCCC1, calculated (gas phase, atoms numbered as in the SMILES, hydrogens last, ±0.1 kcal/mol)**

conformer: shape | ΔE (kcal/mol)
1: C1-O2-C3-O4 -1°; O2-C3-C5-S6 113°; N8-C9-C10-C11 60°; C9-C14-N15-C16 -170°; C14-N15-C16-N17 51°; C3 on C5 axial; C10 on C9 equatorial; N15 on C14 equatorial | 0.00
2: C1-O2-C3-O4 2°; O2-C3-C5-S6 76°; N8-C9-C10-C11 -62°; C9-C14-N15-C16 -156°; C14-N15-C16-N17 -61°; hydrogen bond N8-H···O4 2.25 Å | 0.96
3: C1-O2-C3-O4 -2°; O2-C3-C5-S6 118°; N8-C9-C10-C11 -75°; C9-C14-N15-C16 -164°; C14-N15-C16-N17 178°; C3 on C5 axial; C10 on C9 equatorial; N15 on C14 equatorial | 2.16
4: C1-O2-C3-O4 2°; O2-C3-C5-S6 4°; N8-C9-C10-C11 -71°; C9-C14-N15-C16 -70°; C14-N15-C16-N17 178° | 3.36
5: C1-O2-C3-O4 0°; O2-C3-C5-S6 -72°; N8-C9-C10-C11 163°; C9-C14-N15-C16 70°; C14-N15-C16-N17 106°; C3 on C5 axial; C10 on C9 equatorial; N15 on C14 equatorial; hydrogen bond N17-H···O4 2.13 Å | 4.65